# Calculated molecules in contact (gas phase, best geometry found, against the relaxed molecules far apart, machine-learned potential, ±0.004 eV)

pair: energy gained on contact (eV), closest contact
- CBr with [H][H]: 0.031, H···H 2.54 Å
- CBr with Nc1ccccc1: 0.203, H···N 2.49 Å
- NC(N)=[NH2+] with c1ccc2[nH]ccc2c1: 0.901, H···C 2.26 Å